**Bond strengths, computed (isolated molecules, 298.15 K, ±2 kJ/mol)**

C#CC1(C)CCCNC1

bond: radicals formed | bond dissociation enthalpy (kJ/mol)
- C-C: [C]#C + C[C]1CCCNC1 | 521
- C-C: C#C[C]1CCCNC1 + methyl radical, [CH3] | 331
- C-H: [C]#CC1(C)CCCNC1 + hydrogen atom, [H] | 555
- C-H: C#CC1([CH2])CCCNC1 + hydrogen atom, [H] | 429
- C-H: C#CC1(C)[CH]CCNC1 + hydrogen atom, [H] | 418
- C-H: C#CC1(C)C[CH]CNC1 + hydrogen atom, [H] | 418
- C-H: C#CC1(C)CC[CH]NC1 + hydrogen atom, [H] | 390
- N-H: C#CC1(C)CCC[N]C1 + hydrogen atom, [H] | 405
- C-H: C#CC1(C)[CH]NCCC1 + hydrogen atom, [H] | 390

CSc1ncccc1CO

- C-S: methyl radical, [CH3] + OCc1cccnc1[S] | 308
- C-S: C[S] + OCc1[c]nccc1 | 355
- C-C: CSc1[c]cccn1 + [CH2]O | 422
- C-O: [CH2]c1cccnc1SC + hydroxyl radical, [OH] | 340
- C-H: [CH2]Sc1ncccc1CO + hydrogen atom, [H] | 398
- C-H: CSc1n[c]ccc1CO + hydrogen atom, [H] | 452
- C-H: CSc1nc[c]cc1CO + hydrogen atom, [H] | 477
- C-H: CSc1ncc[c]c1CO + hydrogen atom, [H] | 470
- C-H: CSc1ncccc1[CH]O + hydrogen atom, [H] | 347
- O-H: CSc1ncccc1C[O] + hydrogen atom, [H] | 439